Conformers, computed (isolated molecules, atoms numbered as in the SMILES, hydrogens last, machine-learned potential, ±0.1 kcal/mol)

O/N=C/[C@@H]1CCCC[C@H]1[C@H](F)c1c(NO)nsc1NO:

conformer: shape | ΔE (kcal/mol)
1: H21-O1-N2-C3 -177°; N2-C3-C4-C5 105°; C8-C9-C10-F11 58°; C9-C10-C12-C13 -62°; C12-C13-N14-O15 -58°; C3 on C4 equatorial; C10 on C9 equatorial; hydrogen bond O15-H···N2 1.92 Å | 0.00
2: H21-O1-N2-C3 -178°; N2-C3-C4-C5 108°; C8-C9-C10-F11 59°; C9-C10-C12-C13 103°; C12-C13-N14-O15 169°; C3 on C4 equatorial; C10 on C9 equatorial; hydrogen bond O15-H···N16 1.96 Å; hydrogen bond O20-H···N2 1.89 Å | 2.98
3: H21-O1-N2-C3 -178°; N2-C3-C4-C5 106°; C8-C9-C10-F11 59°; C9-C10-C12-C13 109°; C12-C13-N14-O15 69°; C3 on C4 equatorial; C10 on C9 equatorial; hydrogen bond O20-H···N2 1.87 Å | 4.05
4: H21-O1-N2-C3 -179°; N2-C3-C4-C5 -121°; C8-C9-C10-F11 57°; C9-C10-C12-C13 -80°; C12-C13-N14-O15 -175°; C3 on C4 equatorial; C10 on C9 equatorial; hydrogen bond O15-H···N16 1.97 Å | 4.38
5: H21-O1-N2-C3 -179°; N2-C3-C4-C5 112°; C8-C9-C10-F11 54°; C9-C10-C12-C13 108°; C12-C13-N14-O15 72°; C3 on C4 equatorial; C10 on C9 equatorial; hydrogen bond N19-H···N2 2.21 Å | 5.63

Cc1ccc(C[P@@H]CN)cc1:

1: C4-C5-C6-P7 94°; C5-C6-P7-C8 -49°; C6-P7-C8-N9 -72°; P7-C8-N9-H22 -63° | 0.00
2: C4-C5-C6-P7 70°; C5-C6-P7-C8 65°; C6-P7-C8-N9 -90°; P7-C8-N9-H22 -55° | 0.77
3: C4-C5-C6-P7 96°; C5-C6-P7-C8 -51°; C6-P7-C8-N9 171°; P7-C8-N9-H22 52° | 1.27
4: C4-C5-C6-P7 97°; C5-C6-P7-C8 -52°; C6-P7-C8-N9 171°; P7-C8-N9-H22 52° | 1.28
5: C4-C5-C6-P7 -103°; C5-C6-P7-C8 74°; C6-P7-C8-N9 172°; P7-C8-N9-H22 58° | 1.61

Cc1c(COc2ccccc2)ncn1C(N)=O:

1: C2-C3-C4-O5 -53°; C3-C4-O5-C6 -70°; C4-O5-C6-C7 -2°; C13-N14-C15-N16 -20°; N14-C15-N16-H29 -173° | 0.00
2: C2-C3-C4-O5 43°; C3-C4-O5-C6 67°; C4-O5-C6-C7 -177°; C13-N14-C15-N16 170°; N14-C15-N16-H29 -171° | 0.13
3: C2-C3-C4-O5 46°; C3-C4-O5-C6 68°; C4-O5-C6-C7 -177°; C13-N14-C15-N16 172°; N14-C15-N16-H29 -20° | 0.15
4: C2-C3-C4-O5 52°; C3-C4-O5-C6 69°; C4-O5-C6-C7 -177°; C13-N14-C15-N16 -17°; N14-C15-N16-H29 -173° | 0.18
5: C2-C3-C4-O5 -85°; C3-C4-O5-C6 -177°; C4-O5-C6-C7 -1°; C13-N14-C15-N16 -19°; N14-C15-N16-H29 -29° | 1.03

FC(F)(F)[C@@H]1CCC[C@@H]2CCOC[C@@]21Oc1ccnnc1:

1: F1-C2-C5-C6 -64°; C13-C14-O15-C16 172°; C14-O15-C16-C17 10°; C2 on C5 equatorial; C10 on C9 equatorial; C13 on C14 axial; O15 on C14 equatorial; C8 on C9 axial; O15 on C14 axial; C5 on C14 equatorial | 0.00
2: F1-C2-C5-C6 56°; C13-C14-O15-C16 178°; C14-O15-C16-C17 180°; C2 on C5 equatorial; C10 on C9 equatorial; C13 on C14 axial; O15 on C14 equatorial; C8 on C9 axial; O15 on C14 axial; C5 on C14 equatorial | 0.09
3: F1-C2-C5-C6 172°; C13-C14-O15-C16 -179°; C14-O15-C16-C17 97°; C2 on C5 equatorial; C10 on C9 equatorial; C13 on C14 axial; O15 on C14 equatorial; C8 on C9 axial; O15 on C14 axial; C5 on C14 equatorial | 0.68
4: F1-C2-C5-C6 -58°; C13-C14-O15-C16 0°; C14-O15-C16-C17 -59°; C2 on C5 equatorial; C10 on C9 equatorial; C13 on C14 axial; O15 on C14 equatorial; C8 on C9 axial; O15 on C14 axial; C5 on C14 equatorial | 0.76
5: F1-C2-C5-C6 -61°; C13-C14-O15-C16 8°; C14-O15-C16-C17 126°; C2 on C5 equatorial; C10 on C9 equatorial; C13 on C14 axial; O15 on C14 equatorial; C8 on C9 axial; O15 on C14 axial; C5 on C14 equatorial | 1.55

FC(F)(F)[C@@H]1CCC[C@H]2CCOC[C@@]21Oc1ccnnc1:

1: F1-C2-C5-C6 -165°; C13-C14-O15-C16 -53°; C14-O15-C16-C17 82°; C2 on C5 axial; C10 on C9 equatorial; C13 on C14 equatorial; O15 on C14 axial; C8 on C9 equatorial; O15 on C14 axial; C5 on C14 equatorial | 0.00
2: F1-C2-C5-C6 75°; C13-C14-O15-C16 -58°; C14-O15-C16-C17 -5°; C2 on C5 axial; C10 on C9 equatorial; C13 on C14 equatorial; O15 on C14 axial; C8 on C9 equatorial; O15 on C14 axial; C5 on C14 equatorial | 0.69

CO[C@@H]1CCC[C@H]1C:

1: C1-O2-C3-C4 -70° | 0.00
2: C1-O2-C3-C4 -173° | 0.19
3: C1-O2-C3-C4 -139° | 1.68
4: C1-O2-C3-C4 72° | 2.35
5: C1-O2-C3-C4 68° | 3.51